## Binding of pairs of molecules, calculated (isolated molecules, best geometry found, against the relaxed molecules far apart, ±0.004 eV)

pair: energy gained on contact (eV) | closest contact
ethylene, C=C with cyclopentane, C1CCCC1: 0.074 | H···H 2.39 Å
C=C=COC with fluoromethane, CF: 0.117 | H···F 2.56 Å
COCC1=CC1 with ethylene, C=C: 0.123 | O···H 2.55 Å
COC[C@@H](C)Cl with hydrogen sulfide, S: 0.148 | O···H 2.12 Å
C#CCC(=N)S with chlorobenzene, Clc1ccccc1: 0.167 | N···H 2.90 Å
O[C@@H]1O[C@@H]1F with benzonitrile, N#Cc1ccccc1: 0.259 | O···H 2.37 Å
C/C=C/C=O with 2-pyridone, O=c1cccc[nH]1: 0.481 | O···H 1.88 Å
formamide, NC=O with formamide, NC=O: 0.643 | H···O 1.85 Å